Geometry, calculated (isolated molecules, Å, at the energy minimum)

CS[C@H]1SCO[C@]2(C(=O)OC3CCCCC3)[C@H]1CC[C@@H]1CCC[C@H]12, C19H30O3S2

54
CS[C@H]1SCO[C@]2(C(=O)OC3CCCCC3)[C@H]1CC[C@@H]1CCC[C@H]12 C19H30O3S2
C -1.04 2.71 1.92
O -0.10 -0.29 1.83
H -3.17 2.92 1.68
H 4.11 4.70 2.32
C -3.82 1.47 -0.46
C 0.80 -4.37 -1.79
C 1.64 -1.55 -1.62
O 0.69 0.94 -1.43
H 0.13 2.61 0.13
S 1.62 1.22 3.22
C 3.70 3.71 2.12
C -2.40 1.86 -0.03
H 3.19 -2.96 -1.93
H 2.23 -0.72 -1.98
H -4.50 1.60 0.39
C 0.08 2.08 1.09
H -0.70 3.66 2.36
H -4.03 -0.19 -1.89
C 0.68 -2.03 -2.70
H -4.19 2.10 -1.27
C -1.80 0.53 0.45
H -4.44 -0.61 -0.24
H -2.24 3.92 0.58
H 0.21 -5.23 -1.46
H -0.76 -3.59 -3.07
C 2.52 -2.68 -1.11
H -0.79 -2.97 -1.43
C 0.49 0.19 -0.50
H -1.71 -0.37 -1.51
S 1.92 3.91 1.98
C -0.29 0.62 0.75
C -2.28 2.94 1.05
H 1.41 -4.71 -2.63
H 0.02 -1.20 -2.98
C -0.12 -3.25 -2.25
C -2.30 -0.47 -0.59
H 3.95 3.04 2.94
H 1.17 -1.11 3.15
H 2.20 1.79 0.98
H 4.12 3.34 1.19
C 1.48 2.19 1.69
H 1.10 -3.62 0.20
C 1.18 -0.32 2.40
H 2.39 -4.69 -0.35
H -2.22 -1.50 -0.26
H 1.28 -2.28 -3.58
H -1.27 2.05 2.76
H -2.26 0.29 1.41
H 3.15 -2.30 -0.30
H 1.94 -0.55 1.64
C -3.75 -0.03 -0.85
H -1.83 2.16 -0.92
C 1.71 -3.89 -0.67
O 0.88 -1.08 -0.47

Rotational constants (GHz): 0.280, 0.167, 0.124

CS[C@H]1SCO[C@@]2(C(=O)OC3CCCCC3)[C@H]1CC[C@H]1CCC[C@H]12, C19H30O3S2

54
CS[C@H]1SCO[C@@]2(C(=O)OC3CCCCC3)[C@H]1CC[C@H]1CCC[C@H]12 C19H30O3S2
H 0.74 2.55 0.13
H 3.69 2.71 -2.34
H -0.70 0.07 5.26
H 3.28 -0.67 -1.04
H 0.50 0.63 -3.03
C 1.01 1.94 -0.74
H 0.69 -2.21 2.09
H -0.86 1.08 2.97
H 3.27 2.63 0.65
H -2.11 -0.52 4.39
H -2.88 1.19 -1.45
C 1.58 2.89 -1.81
O -1.08 2.15 -1.80
C -0.54 -1.98 4.58
H 2.83 0.44 -2.32
H -0.73 -1.34 -3.55
H 4.32 1.60 -0.32
H -2.02 -2.90 3.32
C -0.90 -0.80 1.93
H 0.93 -1.44 -0.85
C -2.32 1.67 -2.26
C 2.20 1.05 -0.35
C 0.11 0.07 -2.18
C -0.95 0.74 0.13
C 1.23 -0.85 -1.71
H -0.55 -3.85 3.48
H -1.98 -0.77 1.82
H -3.69 -3.22 -2.02
H 1.44 2.48 -2.81
H 2.03 0.58 0.62
C 2.47 -0.03 -1.39
O -0.32 -0.29 0.71
C -3.10 -2.55 -2.64
C -0.26 1.18 -1.17
C -0.49 0.06 3.11
H 0.55 -1.99 4.68
H -0.95 -2.41 5.49
H 3.37 4.04 -1.25
C -1.01 -0.54 4.41
H -2.56 -3.12 -3.39
H -0.72 -2.80 1.21
H 1.45 -1.55 -2.52
C -1.10 -0.68 -2.77
C 3.34 2.07 -0.29
H 1.07 3.85 -1.79
C -0.41 -2.22 2.08
O -1.90 1.30 0.62
H -2.88 2.52 -2.63
H 0.61 0.11 3.14
C 3.09 3.01 -1.48
H -3.75 -1.82 -3.12
S -2.17 0.50 -3.63
C -0.93 -2.83 3.37
S -1.94 -1.72 -1.54

Rotational constants (GHz): 0.257, 0.188, 0.136

CNc1ccc(N)c(O)c1, C7H10N2O

20
CNc1ccc(N)c(O)c1 C7H10N2O
H -1.00 -0.92 -2.99
H -0.48 -3.34 -1.81
H 0.14 1.72 -0.98
H -0.57 -2.77 0.96
C 0.03 -0.75 1.36
N 0.64 1.56 1.67
C -0.67 -1.57 -0.81
N -1.13 -2.57 -1.73
C -0.46 -0.29 -1.33
H 0.22 -0.93 2.41
C 1.16 2.78 1.11
C -0.01 0.75 -0.53
H -2.02 -2.95 -1.45
C 0.24 0.53 0.83
O -0.70 -0.06 -2.64
H 1.53 3.41 1.92
H 1.97 2.62 0.39
H 1.14 1.23 2.48
C -0.41 -1.78 0.55
H 0.36 3.34 0.61

Rotational constants (GHz): 2.757, 0.908, 0.690

FC(F)(F)OCc1cnccn1, C6H5F3N2O

17
FC(F)(F)OCc1cnccn1 C6H5F3N2O
C -2.72 -0.41 0.62
C -0.54 -0.03 0.12
O 1.75 0.32 -0.40
C 2.93 0.91 -0.17
F 2.88 2.23 -0.38
H 0.31 -1.34 -1.36
H -3.64 -2.05 -0.44
H -3.60 -0.15 1.19
H 0.92 0.77 1.44
F 3.83 0.39 -0.98
C 0.66 0.82 0.38
N -1.62 0.31 0.83
C -2.74 -1.47 -0.28
H 0.46 1.85 0.12
N -1.67 -1.81 -0.99
C -0.57 -1.08 -0.79
F 3.35 0.74 1.09

Rotational constants (GHz): 2.720, 0.432, 0.400